# Conformers, calculated (isolated molecules, atoms numbered as in the SMILES, hydrogens last, from a machine-learned potential, ±0.1 kcal/mol)

## N#Cc1ccc(C[C@@H](N)N=O)cc1

conformer: shape | ΔE (kcal/mol)
- 1: C5-C6-C7-C8 91°; C6-C7-C8-N9 -56°; C7-C8-N9-H19 -178°; C7-C8-N10-O11 -126° | 0.00
- 2: C5-C6-C7-C8 94°; C6-C7-C8-N9 72°; C7-C8-N9-H19 70°; C7-C8-N10-O11 -116° | 1.00
- 3: C5-C6-C7-C8 95°; C6-C7-C8-N9 177°; C7-C8-N9-H19 59°; C7-C8-N10-O11 125° | 1.63
- 4: C5-C6-C7-C8 92°; C6-C7-C8-N9 -51°; C7-C8-N9-H19 61°; C7-C8-N10-O11 123° | 1.66
- 5: C5-C6-C7-C8 -81°; C6-C7-C8-N9 168°; C7-C8-N9-H19 60°; C7-C8-N10-O11 -124° | 1.90

## C=C(/C=C/NC(C)=O)[S@@](C)=O

- 1: C1-C2-C3-C4 -172°; C3-C4-N5-C6 177°; C4-N5-C6-C7 -179°; C1-C2-S9-C10 -107° | 0.00
- 2: C1-C2-C3-C4 169°; C3-C4-N5-C6 178°; C4-N5-C6-C7 0°; C1-C2-S9-C10 105° | 0.79
- 3: C1-C2-C3-C4 -34°; C3-C4-N5-C6 177°; C4-N5-C6-C7 178°; C1-C2-S9-C10 109° | 1.20
- 4: C1-C2-C3-C4 166°; C3-C4-N5-C6 -2°; C4-N5-C6-C7 177°; C1-C2-S9-C10 108° | 1.55
- 5: C1-C2-C3-C4 167°; C3-C4-N5-C6 -2°; C4-N5-C6-C7 -178°; C1-C2-S9-C10 107° | 1.58

## N[C@@H](Oc1ccccc1)C(=O)NCc1ccco1

- 1: H19-N1-C2-O3 -84°; N1-C2-O3-C4 60°; C2-O3-C4-C5 17°; N1-C2-C10-O11 7°; C2-C10-N12-C13 167° | 0.00
- 2: H19-N1-C2-O3 -173°; N1-C2-O3-C4 -80°; C2-O3-C4-C5 -166°; N1-C2-C10-O11 50°; C2-C10-N12-C13 -172° | 0.07
- 3: H19-N1-C2-O3 -57°; N1-C2-O3-C4 -78°; C2-O3-C4-C5 -169°; N1-C2-C10-O11 47°; C2-C10-N12-C13 -176° | 0.09
- 4: H19-N1-C2-O3 -169°; N1-C2-O3-C4 -171°; C2-O3-C4-C5 180°; N1-C2-C10-O11 89°; C2-C10-N12-C13 -177° | 0.52
- 5: H19-N1-C2-O3 -146°; N1-C2-O3-C4 59°; C2-O3-C4-C5 7°; N1-C2-C10-O11 23°; C2-C10-N12-C13 180°; hydrogen bond N1-H···O11 2.17 Å | 0.56

## O=[N+]([O-])c1cc(F)c(OC(F)(F)F)cn1

- 1: O1-N2-C4-C5 0°; C6-C8-O9-C10 96°; C8-O9-C10-F11 64° | 0.00
- 2: O1-N2-C4-C5 -179°; C6-C8-O9-C10 180°; C8-O9-C10-F11 61° | 0.48
- 3: O1-N2-C4-C5 -1°; C6-C8-O9-C10 -1°; C8-O9-C10-F11 -179° | 2.68

17
O=[N+]([O-])c1cc(F)c(OC(F)(F)F)cn1 conformer 1, 0.00 kcal/mol
O 1.176 -0.627 3.765
N 0.144 -0.143 3.320
O -0.835 0.169 3.963
C 0.107 0.072 1.846
C 1.228 -0.289 1.117
C 1.146 -0.077 -0.245
F 2.162 -0.380 -1.031
C -0.012 0.465 -0.791
O -0.075 0.745 -2.140
C -0.638 -0.220 -2.916
F -1.922 -0.401 -2.620
F -0.538 0.172 -4.165
F -0.028 -1.390 -2.771
C -1.058 0.792 0.059
N -1.002 0.594 1.375
H 2.106 -0.707 1.581
H -1.961 1.227 -0.346

17
O=[N+]([O-])c1cc(F)c(OC(F)(F)F)cn1 conformer 2, 0.48 kcal/mol
O -1.382 0.178 3.749
N -1.399 1.006 2.864
O -1.872 2.133 2.940
C -0.795 0.641 1.555
C -0.802 1.594 0.548
C -0.231 1.201 -0.641
F -0.184 2.032 -1.670
C 0.306 -0.077 -0.781
O 0.845 -0.349 -2.012
C 1.396 -1.567 -2.250
F 0.511 -2.549 -2.110
F 1.831 -1.557 -3.488
F 2.415 -1.820 -1.435
C 0.246 -0.935 0.312
N -0.303 -0.570 1.472
H -1.225 2.575 0.683
H 0.645 -1.936 0.264

17
O=[N+]([O-])c1cc(F)c(OC(F)(F)F)cn1 conformer 3, 2.68 kcal/mol
O -2.836 1.044 2.633
N -1.662 0.793 2.874
O -1.138 0.812 3.967
C -0.819 0.434 1.705
C -1.416 0.388 0.462
C -0.604 0.050 -0.608
F -1.146 -0.004 -1.815
C 0.743 -0.219 -0.388
O 1.711 -0.562 -1.296
C 1.469 -0.718 -2.626
F 2.618 -1.057 -3.172
F 1.045 0.402 -3.191
F 0.586 -1.676 -2.863
C 1.209 -0.134 0.925
N 0.447 0.186 1.962
H -2.462 0.602 0.318
H 2.254 -0.341 1.112